## Calculated geometry (gas phase, Å, at the energy minimum)

### C=CC[C@H]1CC[C@@H](c2ccccc2)C1=O, C14H16O

31
C=CC[C@H]1CC[C@@H](c2ccccc2)C1=O C14H16O
C 0.3041 1.2628 -1.7514
C -1.3047 1.7491 0.8597
H 1.9295 -0.1883 -2.0953
C -1.1917 1.0221 -1.5500
C 0.6270 -1.4398 -0.0082
H 2.1969 0.0326 0.0004
H 0.5050 2.0525 -2.4732
C 0.0089 -2.4439 0.7434
C 2.1547 -1.0660 1.8317
C 1.5371 -2.0672 2.5683
H 1.8898 -2.3102 3.5606
H -0.3546 2.5808 2.5455
H -1.3240 0.7521 1.2893
C 1.7012 -0.7527 0.5523
C -0.7642 2.7455 1.5593
C 0.8508 -0.0988 -2.2069
H -0.0282 -3.5390 2.5821
H -0.8369 -2.9711 0.3231
H -0.0699 -2.0709 -1.9181
C 0.4599 -2.7567 2.0180
O -2.3053 -1.0211 -0.8579
H 0.6213 -0.2461 -3.2637
C -1.8948 1.8973 -0.5090
H -0.7271 3.7533 1.1648
H -1.8482 2.9423 -0.8204
H -2.9459 1.6028 -0.4840
H 0.7531 1.5578 -0.8022
H 2.9909 -0.5224 2.2486
H -1.7118 1.1350 -2.5074
C -1.2969 -0.4622 -1.2118
C 0.0739 -1.1296 -1.3878

Rotational constants (GHz): 0.861, 0.494, 0.436

### C=CC[C@H]1CC[C@@H](c2cccs2)C1=O, C12H14OS

28
C=CC[C@H]1CC[C@@H](c2cccs2)C1=O C12H14OS
H -0.2608 0.2721 -1.7344
H 2.0004 -2.6215 -2.0897
C -1.7037 -0.7335 2.4414
H -1.2153 1.7983 1.7141
H 1.3651 2.5278 -0.5187
H -0.1279 1.9250 -2.3198
C 2.3318 0.6689 -0.9839
C -2.1431 -2.5991 1.1426
H -1.6060 -0.1481 3.3431
H 3.1273 0.8852 -0.2680
H 1.7918 -1.2718 -0.0836
H -2.4241 -3.5879 0.8229
C 1.0967 1.4653 -0.5636
C 0.6248 1.1244 0.8452
C -1.3069 1.7112 -0.4816
S -1.6671 -1.4276 -0.0120
C -0.9154 1.1488 0.8915
H 2.4805 -1.1262 -3.0644
H -2.3833 -2.6659 3.2840
H -1.3627 2.7989 -0.4193
C -2.1152 -2.0938 2.4096
O 1.3384 0.8706 1.7816
C 2.1911 -1.5583 -2.1149
C -1.4318 -0.2244 1.2013
C -0.1578 1.3123 -1.4205
C 2.0837 -0.8074 -1.0201
H 2.6656 1.0093 -1.9655
H -2.2760 1.3474 -0.8174

Rotational constants (GHz): 0.928, 0.496, 0.432

### C=CC[C@H]1CC[C@H](c2ccncc2)C1=O, C13H15NO

30
C=CC[C@H]1CC[C@H](c2ccncc2)C1=O C13H15NO
O 0.0399 1.1724 -1.6983
C -0.0813 0.3422 1.7622
H -0.8193 -2.3570 -4.6846
H -1.0944 0.6793 1.9986
C 0.3356 -3.9510 -2.1166
C -0.5415 -2.5316 -3.6532
H 0.4921 0.3528 2.6859
H 0.7617 -4.9230 -1.9027
H 1.9483 3.3156 2.0125
C 0.1744 -3.0239 -1.0920
H 0.5585 3.2147 -0.1277
C 0.0001 0.6361 -0.6202
C 0.5133 1.2415 0.6804
H 0.4730 -3.2885 -0.0881
C 0.8634 3.3505 1.9839
C -0.6110 -0.7418 -0.3184
H 0.8838 -1.4527 1.0665
C 0.2054 3.9156 2.9944
C -0.3825 -1.7816 -1.3790
H -1.6896 -0.5401 -0.2721
C -0.7496 -1.5416 -2.7034
H -0.8756 3.9681 2.9975
H 0.7271 4.3475 3.8358
C -0.1260 -1.0374 1.1005
H -0.8695 2.8763 0.8426
C 0.2124 2.7315 0.7882
H 1.6007 1.0944 0.6578
H -0.7625 -1.7462 1.6263
N -0.0101 -3.7285 -3.3847
H -1.1770 -0.5934 -2.9924

Rotational constants (GHz): 1.914, 0.276, 0.250